Computed tautomers (gas phase, 298.15 K, ±2 kJ/mol):

| tautomer A | tautomer B | ΔH (A to B) (kJ/mol) | ΔG (A to B) (kJ/mol) | B at equilibrium (%) |
| --- | --- | --- | --- | --- |
| O=C1CC(Cc2ccccc2)CCN1 | OC1=CC(Cc2ccccc2)CCN1 | 91.8 | 92.1 | <1 |
| O=C1CC(Cc2ccccc2)CCN1 | OC1=NCCC(Cc2ccccc2)C1 | 40.1 | 41.3 | <1 |
| O=C1CC(Cc2ccccc2)CCN1Cl | OC1=CC(Cc2ccccc2)CCN1Cl | 82.2 | 82.7 | <1 |
| O=C1CC(Cc2ccccc2)CCN1F | OC1=CC(Cc2ccccc2)CCN1F | 65.0 | 66.0 | <1 |
| O=C1CC(Cc2ccccc2)CCN1O | OC1=CC(Cc2ccccc2)CCN1O | 95.2 | 95.9 | <1 |
| O=C1CC(Cc2ccccc2)CCN1S | OC1=CC(Cc2ccccc2)CCN1S | 78.0 | 80.1 | <1 |
| O=C1CC(Cl)CCN1 | OC1=CC(Cl)CCN1 | 78.9 | 78.5 | <1 |
| O=C1CC(Cl)CCN1 | OC1=NCCC(Cl)C1 | 38.9 | 39.3 | <1 |
| O=C1CC(Cl)CCN1CO | OCN1CCC(Cl)C=C1O | 87.9 | 86.7 | <1 |
| O=C1CC(Cl)CCN1Cl | OC1=CC(Cl)CCN1Cl | 75.4 | 75.3 | <1 |
| O=C1CC(Cl)CCN1O | OC1=CC(Cl)CCN1O | 86.6 | 86.7 | <1 |
| O=C1CC(Cl)CCN1c1ccccc1 | OC1=CC(Cl)CCN1c1ccccc1 | 80.6 | 79.7 | <1 |
| O=C1CC(F)CCN1Br | OC1=CC(F)CCN1Br | 78.1 | 78.3 | <1 |
| O=C1CC(F)CCN1C(F)(F)F | OC1=CC(F)CCN1C(F)(F)F | 74.0 | 74.0 | <1 |